Computed geometry (isolated molecules, Å, at the energy minimum)

COc1cccc(C(=O)OCCN)c1, C10H13NO3:

27
COc1cccc(C(=O)OCCN)c1 C10H13NO3
H -2.26 0.61 -3.63
O -0.72 -0.12 -1.68
H -2.10 1.47 2.61
H 2.22 -0.22 0.91
H -2.98 -1.11 -2.04
C 0.20 0.24 0.45
H 4.07 0.06 3.97
H 0.15 0.05 -3.55
H -0.15 1.32 4.13
O 1.45 -0.59 -1.39
C 1.16 0.55 2.63
O 2.16 0.50 3.55
H -1.87 0.78 0.23
C 1.30 0.15 1.31
C 3.41 0.03 3.10
H -0.25 -1.60 -3.05
C -0.59 -0.57 -3.05
C -1.03 0.71 0.91
C -1.15 1.10 2.24
C 0.40 -0.20 -0.95
C -0.07 1.02 3.10
H 3.34 -1.00 2.75
H -1.87 -0.72 -4.72
H 3.81 0.66 2.31
C -1.95 -0.45 -3.67
H -3.80 -1.30 -3.44
N -2.88 -1.36 -3.02

Rotational constants (GHz): 1.591, 0.317, 0.271

COc1cccc(C(=O)OCOC(C)=O)c1, C11H12O5:

28
COc1cccc(C(=O)OCOC(C)=O)c1 C11H12O5
C 1.98 -2.13 -2.08
H -1.87 -1.12 2.77
H -0.85 3.36 -1.16
C -0.99 -1.29 0.29
O -0.55 -1.04 -0.97
C -1.12 -0.04 1.08
H -2.13 0.95 4.15
H 0.06 4.78 -0.58
C -0.12 3.72 -0.43
H 4.10 -2.29 -2.15
C -0.34 -2.18 -1.77
C -0.77 1.20 0.54
C 3.26 -2.79 -1.68
C -1.75 1.01 3.14
H -0.39 1.24 -0.47
C -0.92 2.34 1.31
C -1.61 -0.14 2.38
O -1.23 -2.40 0.70
O 0.92 -2.75 -1.49
H -0.38 -1.84 -2.80
O 1.87 -1.18 -2.81
C -1.41 2.25 2.62
H -1.51 3.15 3.20
H -1.07 -2.95 -1.54
O -0.61 3.59 0.89
H 3.37 -2.76 -0.59
H 3.23 -3.84 -1.97
H 0.82 3.17 -0.56

Rotational constants (GHz): 0.829, 0.289, 0.236

COc1cccc(C(=O)OCS(C)(=O)=O)c1, C10H12O5S:

28
COc1cccc(C(=O)OCS(C)(=O)=O)c1 C10H12O5S
O -0.86 -0.11 3.69
O -1.51 0.68 -4.69
H -1.13 -0.33 0.98
C -0.87 -0.72 -2.64
C 0.95 -0.61 0.53
C 0.75 -0.70 -0.93
O -0.57 -0.68 -1.26
H 0.22 2.70 -3.70
O -2.08 1.59 -2.45
H 1.56 -0.32 4.32
C -2.20 -0.01 3.21
O 1.62 -0.78 -1.76
H 3.06 -0.85 0.32
H -2.81 0.13 4.09
H -2.31 0.83 2.54
H 1.12 1.15 -3.79
C 1.41 -0.40 3.25
H -0.08 -1.20 -3.22
H 3.47 -0.67 2.77
C -0.13 -0.41 1.39
H 0.68 1.85 -2.20
C 2.25 -0.70 1.01
C 0.10 -0.30 2.76
S -1.17 0.91 -3.32
C 0.39 1.73 -3.24
H -2.50 -0.93 2.71
C 2.47 -0.60 2.38
H -1.82 -1.24 -2.76

Rotational constants (GHz): 0.905, 0.249, 0.211

COc1cccc(C(=O)OCc2ccccc2)c1, C15H14O3:

32
COc1cccc(C(=O)OCc2ccccc2)c1 C15H14O3
O -0.44 1.29 -1.01
H 2.49 -3.80 -2.51
H -3.95 1.90 2.30
O 0.63 -2.79 -3.89
H -3.42 1.05 4.56
C 0.56 2.35 1.21
H -1.31 -2.05 -3.99
H 3.42 -2.90 -0.40
H -0.59 -2.70 -5.48
H -1.07 0.81 5.28
H -0.25 -0.50 -2.68
H 1.39 2.79 1.74
H 0.76 1.42 3.73
C -0.27 1.53 3.42
C -0.56 2.01 2.14
H 0.23 3.03 0.42
C -2.62 1.32 3.89
H 2.52 -0.79 0.56
C 1.09 -0.54 -1.02
C -1.89 2.14 1.74
H -0.08 -1.11 -4.87
O 1.12 1.17 0.60
H -2.11 2.49 0.74
C -2.92 1.79 2.61
C 2.62 -2.37 -0.90
C 0.49 0.72 -0.50
C -0.40 -2.12 -4.59
C 1.07 -2.22 -2.74
C 0.55 -1.04 -2.21
C 2.11 -2.88 -2.08
C -1.30 1.18 4.29
C 2.12 -1.19 -0.36

Rotational constants (GHz): 0.894, 0.190, 0.178

CS(=O)(=O)COC(=O)c1cccc(Cl)c1, C9H9ClO4S:

24
CS(=O)(=O)COC(=O)c1cccc(Cl)c1 C9H9ClO4S
C -2.60 2.96 0.05
C 2.88 -1.29 0.81
O 0.11 -1.07 -0.92
O -0.24 -1.29 1.29
C -2.51 2.25 1.23
H 0.74 -2.75 -1.87
C -1.79 1.06 1.30
O 3.24 -3.24 -0.88
H -1.72 0.50 2.22
C -1.24 1.30 -1.05
S 2.63 -1.95 -0.81
C 0.87 -2.26 -0.91
O 2.96 -0.93 -1.77
H 3.96 -1.16 0.90
H 2.51 -1.99 1.54
H -0.74 0.92 -1.93
H -3.17 3.88 0.02
C -0.40 -0.67 0.27
Cl -3.30 2.85 2.65
C -1.16 0.59 0.15
H 2.38 -0.33 0.89
H -2.03 3.04 -2.01
C -1.97 2.48 -1.09
H 0.59 -2.91 -0.09

Rotational constants (GHz): 1.323, 0.196, 0.184

CS(=O)(=O)COC(=O)c1cccc(F)c1, C9H9FO4S:

24
CS(=O)(=O)COC(=O)c1cccc(F)c1 C9H9FO4S
H -0.28 1.00 2.01
H 2.19 2.48 -0.70
H 1.47 1.54 -2.05
H -2.07 0.41 3.61
C -1.28 0.09 0.34
O -0.26 0.06 -1.82
H 2.31 -0.98 -2.57
C 1.81 1.51 -1.02
O 4.19 0.97 -1.79
C -1.15 0.46 1.68
C -2.40 -0.61 -0.11
H 1.87 -1.52 -0.92
C 2.66 -1.12 -1.55
C -3.29 -0.57 2.15
H 3.53 -1.78 -1.53
S 3.22 0.41 -0.90
F -4.46 -1.59 0.40
C -2.16 0.13 2.58
C -3.38 -0.92 0.81
C -0.24 0.41 -0.67
O 3.52 0.22 0.49
O 0.77 1.15 -0.13
H -4.08 -0.84 2.83
H -2.49 -0.90 -1.14

Rotational constants (GHz): 1.479, 0.237, 0.222